# Deprotonation enthalpy by substituent (calculated, isolated molecules, 298.15 K, machine-learned potential, ±3 kJ/mol)

substituent	molecule	product	deprotonation enthalpy (kJ/mol)
4-nitrophenyl	O=C(Nc1ccc([N+](=O)[O-])cc1)NC1CO1	O=C([N-]C1CO1)Nc1ccc([N+](=O)[O-])cc1	1391
acetamido	CC(=O)NNC(=O)NC1CO1	CC(=O)NNC(=O)[N-]C1CO1	1422
H	NC(=O)NC1CO1	NC(=O)[N-]C1CO1	1472
allyl	C=CCNC(=O)NC1CO1	C=CCNC(=O)[N-]C1CO1	1466
trifluoromethyl	O=C(NC1CO1)NC(F)(F)F	O=C([N-]C1CO1)NC(F)(F)F	1419
4-methoxyphenyl	COc1ccc(NC(=O)NC2CO2)cc1	COc1ccc(NC(=O)[N-]C2CO2)cc1	1441
carbamoyl	NC(=O)NC(=O)NC1CO1	NC(=O)NC(=O)[N-]C1CO1	1408
methoxycarbonyl	COC(=O)NC(=O)NC1CO1	COC(=O)NC(=O)[N-]C1CO1	1464